## Bond lengths and angles (calculated, gas phase, atoms numbered as in the SMILES, hydrogens last)

### O=CCNS(=O)(=O)C[N+](=O)[O-]

{"bond": "O1=C2", "length_angstrom": 1.205}
{"bond": "C2-C3", "length_angstrom": 1.508}
{"bond": "C3-N4", "length_angstrom": 1.445}
{"bond": "N4-S5", "length_angstrom": 1.618}
{"bond": "S5=O6", "length_angstrom": 1.420}
{"bond": "S5=O7", "length_angstrom": 1.426}
{"bond": "S5-C8", "length_angstrom": 1.793}
{"bond": "C8-N9", "length_angstrom": 1.490}
{"bond": "N9=O10", "length_angstrom": 1.223}
{"bond": "N9-O11", "length_angstrom": 1.215}

{"angle": "O1-C2-C3", "value_degrees": 124.3}
{"angle": "C2-C3-N4", "value_degrees": 116.1}
{"angle": "C3-N4-S5", "value_degrees": 121.8}
{"angle": "N4-S5-O6", "value_degrees": 108.3}
{"angle": "N4-S5-O7", "value_degrees": 106.7}
{"angle": "N4-S5-C8", "value_degrees": 108.1}
{"angle": "O6-S5-O7", "value_degrees": 122.6}
{"angle": "O6-S5-C8", "value_degrees": 105.5}
{"angle": "O7-S5-C8", "value_degrees": 104.8}
{"angle": "S5-C8-N9", "value_degrees": 111.8}
{"angle": "C8-N9-O10", "value_degrees": 117.4}
{"angle": "C8-N9-O11", "value_degrees": 116.9}
{"angle": "O10-N9-O11", "value_degrees": 125.7}

### CN(C)[C@@H]1CCC[C@@H]1COCCCc1cc2ccccc2cn1

{"bond": "C1-N2", "length_angstrom": 1.454}
{"bond": "N2-C3", "length_angstrom": 1.453}
{"bond": "N2-C4", "length_angstrom": 1.457}
{"bond": "C4-C5", "length_angstrom": 1.537}
{"bond": "C5-C6", "length_angstrom": 1.545}
{"bond": "C6-C7", "length_angstrom": 1.541}
{"bond": "C7-C8", "length_angstrom": 1.528}
{"bond": "C8-C9", "length_angstrom": 1.523}
{"bond": "C9-O10", "length_angstrom": 1.425}
{"bond": "O10-C11", "length_angstrom": 1.413}
{"bond": "C11-C12", "length_angstrom": 1.520}
{"bond": "C12-C13", "length_angstrom": 1.528}
{"bond": "C13-C14", "length_angstrom": 1.499}
{"bond": "C14:C15", "length_angstrom": 1.372}
{"bond": "C15:C16", "length_angstrom": 1.415}
{"bond": "C16:C17", "length_angstrom": 1.416}
{"bond": "C17:C18", "length_angstrom": 1.372}
{"bond": "C18:C19", "length_angstrom": 1.414}
{"bond": "C19:C20", "length_angstrom": 1.371}
{"bond": "C20:C21", "length_angstrom": 1.414}
{"bond": "C21:C22", "length_angstrom": 1.417}
{"bond": "C22:N23", "length_angstrom": 1.310}
{"bond": "C8-C4", "length_angstrom": 1.535}
{"bond": "N23:C14", "length_angstrom": 1.369}
{"bond": "C21:C16", "length_angstrom": 1.412}

{"angle": "C1-N2-C3", "value_degrees": 108.7}
{"angle": "C1-N2-C4", "value_degrees": 110.3}
{"angle": "C3-N2-C4", "value_degrees": 111.2}
{"angle": "N2-C4-C5", "value_degrees": 113.8}
{"angle": "N2-C4-C8", "value_degrees": 114.1}
{"angle": "C5-C4-C8", "value_degrees": 103.9}
{"angle": "C4-C5-C6", "value_degrees": 105.5}
{"angle": "C5-C6-C7", "value_degrees": 105.7}
{"angle": "C6-C7-C8", "value_degrees": 104.6}
{"angle": "C7-C8-C9", "value_degrees": 111.2}
{"angle": "C7-C8-C4", "value_degrees": 101.6}
{"angle": "C9-C8-C4", "value_degrees": 111.8}
{"angle": "C8-C9-O10", "value_degrees": 110.5}
{"angle": "C9-O10-C11", "value_degrees": 114.2}

### COCC/C(CC(C)=O)=N/O

{"bond": "C1-O2", "length_angstrom": 1.413}
{"bond": "O2-C3", "length_angstrom": 1.410}
{"bond": "C3-C4", "length_angstrom": 1.516}
{"bond": "C4-C5", "length_angstrom": 1.501}
{"bond": "C5-C6", "length_angstrom": 1.502}
{"bond": "C6-C7", "length_angstrom": 1.527}
{"bond": "C7-C8", "length_angstrom": 1.501}
{"bond": "C7=O9", "length_angstrom": 1.212}
{"bond": "C5=N10", "length_angstrom": 1.278}
{"bond": "N10-O11", "length_angstrom": 1.409}

{"angle": "C1-O2-C3", "value_degrees": 111.5}
{"angle": "O2-C3-C4", "value_degrees": 108.0}
{"angle": "C3-C4-C5", "value_degrees": 112.0}
{"angle": "C4-C5-C6", "value_degrees": 119.1}
{"angle": "C4-C5-N10", "value_degrees": 116.0}
{"angle": "C6-C5-N10", "value_degrees": 124.9}
{"angle": "C5-C6-C7", "value_degrees": 113.1}
{"angle": "C6-C7-C8", "value_degrees": 117.1}
{"angle": "C6-C7-O9", "value_degrees": 120.3}
{"angle": "C8-C7-O9", "value_degrees": 122.6}
{"angle": "C5-N10-O11", "value_degrees": 112.0}

### COCC/C(CC(C)=O)=N\O

{"bond": "C1-O2", "length_angstrom": 1.413}
{"bond": "O2-C3", "length_angstrom": 1.411}
{"bond": "C3-C4", "length_angstrom": 1.513}
{"bond": "C4-C5", "length_angstrom": 1.503}
{"bond": "C5-C6", "length_angstrom": 1.503}
{"bond": "C6-C7", "length_angstrom": 1.525}
{"bond": "C7-C8", "length_angstrom": 1.503}
{"bond": "C7=O9", "length_angstrom": 1.212}
{"bond": "C5=N10", "length_angstrom": 1.279}
{"bond": "N10-O11", "length_angstrom": 1.405}

{"angle": "C1-O2-C3", "value_degrees": 111.6}
{"angle": "O2-C3-C4", "value_degrees": 107.6}
{"angle": "C3-C4-C5", "value_degrees": 113.0}
{"angle": "C4-C5-C6", "value_degrees": 120.1}
{"angle": "C4-C5-N10", "value_degrees": 124.8}
{"angle": "C6-C5-N10", "value_degrees": 115.1}
{"angle": "C5-C6-C7", "value_degrees": 114.4}
{"angle": "C6-C7-C8", "value_degrees": 116.7}
{"angle": "C6-C7-O9", "value_degrees": 120.6}
{"angle": "C8-C7-O9", "value_degrees": 122.6}
{"angle": "C5-N10-O11", "value_degrees": 112.2}

### CC[C@@H]1CO[C@@H]([N+](=O)[O-])C1

{"bond": "C1-C2", "length_angstrom": 1.522}
{"bond": "C2-C3", "length_angstrom": 1.521}
{"bond": "C3-C4", "length_angstrom": 1.531}
{"bond": "C4-O5", "length_angstrom": 1.442}
{"bond": "O5-C6", "length_angstrom": 1.369}
{"bond": "C6-N7", "length_angstrom": 1.537}
{"bond": "N7=O8", "length_angstrom": 1.217}
{"bond": "N7-O9", "length_angstrom": 1.221}
{"bond": "C6-C10", "length_angstrom": 1.517}
{"bond": "C10-C3", "length_angstrom": 1.532}

{"angle": "C1-C2-C3", "value_degrees": 112.8}
{"angle": "C2-C3-C4", "value_degrees": 113.3}
{"angle": "C2-C3-C10", "value_degrees": 114.3}
{"angle": "C4-C3-C10", "value_degrees": 102.3}
{"angle": "C3-C4-O5", "value_degrees": 107.1}
{"angle": "C4-O5-C6", "value_degrees": 109.9}
{"angle": "O5-C6-N7", "value_degrees": 110.6}
{"angle": "O5-C6-C10", "value_degrees": 107.4}
{"angle": "N7-C6-C10", "value_degrees": 107.6}
{"angle": "C6-N7-O8", "value_degrees": 118.2}
{"angle": "C6-N7-O9", "value_degrees": 115.6}
{"angle": "O8-N7-O9", "value_degrees": 126.1}
{"angle": "C6-C10-C3", "value_degrees": 101.7}

### CC(C)(C)c1ccoc1

{"bond": "C1-C2", "length_angstrom": 1.526}
{"bond": "C2-C3", "length_angstrom": 1.531}
{"bond": "C2-C4", "length_angstrom": 1.531}
{"bond": "C2-C5", "length_angstrom": 1.505}
{"bond": "C5:C6", "length_angstrom": 1.440}
{"bond": "C6:C7", "length_angstrom": 1.353}
{"bond": "C7:O8", "length_angstrom": 1.357}
{"bond": "O8:C9", "length_angstrom": 1.363}
{"bond": "C9:C5", "length_angstrom": 1.357}

{"angle": "C1-C2-C3", "value_degrees": 109.2}
{"angle": "C1-C2-C4", "value_degrees": 109.3}
{"angle": "C1-C2-C5", "value_degrees": 110.5}
{"angle": "C3-C2-C4", "value_degrees": 109.2}
{"angle": "C3-C2-C5", "value_degrees": 109.3}
{"angle": "C4-C2-C5", "value_degrees": 109.3}
{"angle": "C2-C5-C6", "value_degrees": 126.7}
{"angle": "C2-C5-C9", "value_degrees": 128.2}
{"angle": "C6-C5-C9", "value_degrees": 105.1}
{"angle": "C5-C6-C7", "value_degrees": 106.5}
{"angle": "C6-C7-O8", "value_degrees": 110.8}
{"angle": "C7-O8-C9", "value_degrees": 106.3}
{"angle": "O8-C9-C5", "value_degrees": 111.3}